# Bond strengths (computed, gas phase, 298.15 K, ±0.5 kcal/mol)

## CS(=O)(=O)CC(=O)CN[N+](=O)[O-]

| bond | radicals formed | bond dissociation enthalpy (kcal/mol) |
| --- | --- | --- |
| N-N | CS(=O)(=O)CC(=O)C[NH] + O=[N+][O-] | 50.2 |
| C-S | C[S](=O)=O + [CH2]C(=O)CN[N+](=O)[O-] | 65.0 |
| C-S | [CH3] + O=C(CN[N+](=O)[O-])C[S](=O)=O | 74.9 |
| C-C | CS(=O)(=O)C[C]=O + [CH2]N[N+](=O)[O-] | 80.8 |
| C-N | [CH2]C(=O)CS(C)(=O)=O + [NH][N+](=O)[O-] | 84.3 |
| C-H | CS(=O)(=O)CC(=O)[CH]N[N+](=O)[O-] + [H] | 85.7 |
| C-C | [CH2]S(C)(=O)=O + O=[C]CN[N+](=O)[O-] | 87.7 |
| C-H | CS(=O)(=O)[CH]C(=O)CN[N+](=O)[O-] + [H] | 99.8 |
| N-H | CS(=O)(=O)CC(=O)C[N][N+](=O)[O-] + [H] | 104.4 |
| C-H | [CH2]S(=O)(=O)CC(=O)CN[N+](=O)[O-] + [H] | 104.9 |

## COCC(C)(C)C(C)=O

| bond | radicals formed | bond dissociation enthalpy (kcal/mol) |
| --- | --- | --- |
| C-C | [CH2]OC + C[C](C)C(C)=O | 75.0 |
| C-C | COC[C](C)C(C)=O + [CH3] | 79.6 |
| C-C | COC[C](C)C + C[C]=O | 81.0 |
| C-C | COCC(C)(C)[C]=O + [CH3] | 83.5 |
| C-O | [CH3] + CC(=O)C(C)(C)C[O] | 83.7 |
| C-O | C[O] + [CH2]C(C)(C)C(C)=O | 86.4 |
| C-H | CO[CH]C(C)(C)C(C)=O + [H] | 94.6 |
| C-H | [CH2]OCC(C)(C)C(C)=O + [H] | 96.4 |
| C-H | [CH2]C(=O)C(C)(C)COC + [H] | 96.4 |
| C-H | [CH2]C(C)(COC)C(C)=O + [H] | 101.2 |

## OC1COC(C2CC2)C1

| bond | radicals formed | bond dissociation enthalpy (kcal/mol) |
| --- | --- | --- |
| C-H | OC1CO[C](C2CC2)C1 + [H] | 91.3 |
| C-H | OC1[CH]OC(C2CC2)C1 + [H] | 92.5 |
| C-O | [OH] + [CH]1COC(C2CC2)C1 | 94.3 |
| C-C | OC1C[CH]OC1 + [CH]1CC1 | 94.5 |
| C-H | O[C]1COC(C2CC2)C1 + [H] | 96.2 |
| C-H | OC1[CH]C(C2CC2)OC1 + [H] | 99.0 |
| O-H | [O]C1COC(C2CC2)C1 + [H] | 105.6 |
| C-H | OC1COC([C]2CC2)C1 + [H] | 107.2 |
| C-H | OC1COC(C2[CH]C2)C1 + [H] | 109.0 |

## C=CC1CC(O)CO1

| bond | radicals formed | bond dissociation enthalpy (kcal/mol) |
| --- | --- | --- |
| C-H | C=C[C]1CC(O)CO1 + [H] | 79.6 |
| C-H | C=CC1CC(O)[CH]O1 + [H] | 93.3 |
| C-O | C=CC1C[CH]CO1 + [OH] | 94.7 |
| C-C | [CH]=C + OC1C[CH]OC1 | 95.9 |
| C-H | C=CC1C[C](O)CO1 + [H] | 96.7 |
| C-H | C=CC1[CH]C(O)CO1 + [H] | 99.7 |
| O-H | C=CC1CC([O])CO1 + [H] | 106.2 |
| C-H | C=[C]C1CC(O)CO1 + [H] | 109.0 |
| C-H | [CH]=CC1CC(O)CO1 + [H] | 111.9 |

## O=[N+]([O-])C1CCC(Br)C1

| bond | radicals formed | bond dissociation enthalpy (kcal/mol) |
| --- | --- | --- |
| C-N | O=[N+][O-] + BrC1C[CH]CC1 | 60.0 |
| C-Br | O=[N+]([O-])C1C[CH]CC1 + [Br] | 69.4 |
| C-H | O=[N+]([O-])[C]1CCC(Br)C1 + [H] | 93.0 |
| C-H | O=[N+]([O-])C1[CH]C(Br)CC1 + [H] | 95.4 |
| C-H | O=[N+]([O-])C1C[CH]C(Br)C1 + [H] | 95.4 |
| C-H | O=[N+]([O-])C1CC[C](Br)C1 + [H] | 97.0 |
| C-H | O=[N+]([O-])C1[CH]CC(Br)C1 + [H] | 98.2 |

## CC(C)(C)c1cc2ccc(C(F)(F)F)cc2o1

| bond | radicals formed | bond dissociation enthalpy (kcal/mol) |
| --- | --- | --- |
| C-C | [CH3] + C[C](C)c1cc2ccc(C(F)(F)F)cc2o1 | 73.0 |
| C-H | [CH2]C(C)(C)c1cc2ccc(C(F)(F)F)cc2o1 + [H] | 102.9 |
| C-C | C[C](C)C + FC(F)(F)c1ccc2c[c]oc2c1 | 111.0 |
| C-C | CC(C)(C)c1cc2cc[c]cc2o1 + F[C](F)F | 111.4 |
| C-H | CC(C)(C)c1cc2[c]cc(C(F)(F)F)cc2o1 + [H] | 113.9 |
| C-H | CC(C)(C)c1cc2c[c]c(C(F)(F)F)cc2o1 + [H] | 114.5 |
| C-H | CC(C)(C)c1cc2ccc(C(F)(F)F)[c]c2o1 + [H] | 116.5 |
| C-F | CC(C)(C)c1cc2ccc([C](F)F)cc2o1 + [F] | 119.3 |
| C-H | CC(C)(C)c1[c]c2ccc(C(F)(F)F)cc2o1 + [H] | 120.2 |

## CCc1nc(C#N)ccc1S(=O)(=O)C1CCCC1

| bond | radicals formed | bond dissociation enthalpy (kcal/mol) |
| --- | --- | --- |
| C-S | CCc1nc(C#N)ccc1[S](=O)=O + [CH]1CCCC1 | 71.4 |
| C-S | CCc1[c]ccc(C#N)n1 + O=[S](=O)C1CCCC1 | 79.7 |
| C-C | [CH3] + [CH2]c1nc(C#N)ccc1S(=O)(=O)C1CCCC1 | 80.3 |
| C-H | C[CH]c1nc(C#N)ccc1S(=O)(=O)C1CCCC1 + [H] | 87.0 |
| C-H | CCc1nc(C#N)ccc1S(=O)(=O)[C]1CCCC1 + [H] | 95.1 |
| C-H | CCc1nc(C#N)ccc1S(=O)(=O)C1[CH]CCC1 + [H] | 96.1 |
| C-H | CCc1nc(C#N)ccc1S(=O)(=O)C1C[CH]CC1 + [H] | 97.6 |
| C-C | [CH2]C + N#Cc1ccc(S(=O)(=O)C2CCCC2)[c]n1 | 100.7 |
| C-H | [CH2]Cc1nc(C#N)ccc1S(=O)(=O)C1CCCC1 + [H] | 102.0 |
| C-H | CCc1nc(C#N)c[c]c1S(=O)(=O)C1CCCC1 + [H] | 114.0 |
| C-H | CCc1nc(C#N)[c]cc1S(=O)(=O)C1CCCC1 + [H] | 115.2 |
| C-C | CCc1n[c]ccc1S(=O)(=O)C1CCCC1 + [C]#N | 124.5 |

## COc1ccc(CC(C(C)=O)C(=O)O)cc1

| bond | radicals formed | bond dissociation enthalpy (kcal/mol) |
| --- | --- | --- |
| C-O | [CH3] + CC(=O)C(Cc1ccc([O])cc1)C(=O)O | 64.9 |
| C-C | [CH2]c1ccc(OC)cc1 + CC(=O)[CH]C(=O)O | 68.9 |
| C-C | COc1ccc(C[CH]C(=O)O)cc1 + C[C]=O | 75.9 |
| C-C | COc1ccc(C[CH]C(C)=O)cc1 + O=[C]O | 82.9 |
| C-C | COc1ccc(CC([C]=O)C(=O)O)cc1 + [CH3] | 87.3 |
| C-H | COc1ccc([CH]C(C(C)=O)C(=O)O)cc1 + [H] | 89.0 |
| C-H | COc1ccc(C[C](C(C)=O)C(=O)O)cc1 + [H] | 89.3 |
| C-H | [CH2]C(=O)C(Cc1ccc(OC)cc1)C(=O)O + [H] | 96.2 |
| C-H | [CH2]Oc1ccc(CC(C(C)=O)C(=O)O)cc1 + [H] | 97.9 |
| C-O | C[O] + CC(=O)C(Cc1cc[c]cc1)C(=O)O | 102.3 |
| C-C | COc1cc[c]cc1 + [CH2]C(C(C)=O)C(=O)O | 105.3 |
| C-O | COc1ccc(CC([C]=O)C(C)=O)cc1 + [OH] | 109.1 |
| O-H | COc1ccc(CC(C(C)=O)C([O])=O)cc1 + [H] | 110.7 |
| C-H | COc1c[c]c(CC(C(C)=O)C(=O)O)cc1 + [H] | 112.8 |
| C-H | COc1[c]cc(CC(C(C)=O)C(=O)O)cc1 + [H] | 112.8 |